Heats of reaction (calculated, isolated molecules, 298.15 K, ±3 kJ/mol)

reaction: heat of reaction (kJ/mol) | Gibbs energy of reaction (kJ/mol)
- CC(=O)OCCCCOO + methane, C -> CCCCOO + methyl acetate, COC(C)=O: 34.5 | 16.8
- CC(=O)OCCCCOO + chlorine, ClCl -> O=C(CCl)OCCCCOO + hydrogen chloride, Cl: -94.1 | -87.0
- CC(=O)OCCCCOO + hydrogen, [H][H] -> CC(=O)OCCCCO + water, O: -304.1 | -320.5
- CC(=O)OCCCCOO + chlorine, ClCl -> CC(=O)OCCC(Cl)COO + hydrogen chloride, Cl: -114.7 | -118.6
- CC(=O)OCCCCOO -> CC(=O)OCCCC=O + water, O: -236.2 | -285.8
- CC(=O)OCCCCOO + water, O -> acetic acid, CC(=O)O + OCCCCOO: 23.6 | 16.5
- CC(=O)OCCCCOO + dimethyl sulfide, CSC -> CC(=O)OCCCCO + dimethyl sulfoxide, CS(C)=O: -176.5 | -182.1